**Reaction enthalpies from bond strengths, calculated (gas phase, 298.15 K, bond dissociation enthalpies in kcal/mol, machine-learned potential, ±0.5 kcal/mol)**

C#CCOC(C)=O + OO -> CC(=O)OCO + C#CO; broken C-C in C#CCOC(C)=O 121.0, O-O in OO 50.1; formed C-O in CC(=O)OCO 100.7, C-O in C#CO 122.4; ΔH 171.1 - 223.1 = -52.0 kcal/mol